# Bond strengths of CC(=O)Nc1cc(N(C)C)ccn1, computed (gas phase, 298.15 K, ±0.6 kcal/mol)

bond,radicals formed,bond dissociation enthalpy (kcal/mol)
C-H,CC(=O)Nc1cc(N(C)C)[c]cn1 + hydrogen atom ([H]),113.1
C-H,CC(=O)Nc1[c]c(N(C)C)ccn1 + hydrogen atom ([H]),112.5
C-N,CC([NH])=O + CN(C)c1c[c]ncc1,111.8
C-H,CC(=O)Nc1cc(N(C)C)c[c]n1 + hydrogen atom ([H]),107.8
N-H,CC(=O)[N]c1cc(N(C)C)ccn1 + hydrogen atom ([H]),105.4
C-N,CC(=O)Nc1c[c]ccn1 + C[N]C,98.3
C-H,[CH2]C(=O)Nc1cc(N(C)C)ccn1 + hydrogen atom ([H]),97.9
C-H,[CH2]N(C)c1ccnc(NC(C)=O)c1 + hydrogen atom ([H]),90.7
C-N,acetyl radical (C[C]=O) + CN(C)c1ccnc([NH])c1,88.6
C-C,methyl radical ([CH3]) + CN(C)c1ccnc(N[C]=O)c1,88.2
C-N,C[N]c1ccnc(NC(C)=O)c1 + methyl radical ([CH3]),75.3